Geometry of CN(C)/C=C\C=N/[S@@](C)=O, C6H12N2OS, computed (isolated molecules, Å, at the energy minimum)

Rotational constants (GHz): 3.428, 0.446, 0.410

22
CN(C)/C=C\C=N/[S@@](C)=O C6H12N2OS
H -3.28 2.36 3.48
H -0.95 -1.13 0.07
N -2.04 0.25 0.98
C -2.94 1.44 3.03
C -1.00 -0.07 0.28
C 1.10 0.42 -1.02
C 1.18 -2.03 -0.75
C 0.01 0.78 -0.28
H -3.73 0.69 3.01
H 0.28 -2.38 -1.27
H 3.01 0.09 -2.62
H 1.95 -2.78 -0.86
H 0.95 -1.91 0.30
S -2.46 1.84 1.35
H -0.10 1.84 -0.13
H 1.66 1.24 -1.45
H 2.09 -1.25 -3.31
H -2.06 1.06 3.54
O -1.32 2.77 1.49
N 1.67 -0.78 -1.29
C 2.59 -0.88 -2.41
H 3.39 -1.57 -2.16